Electron affinities of radicals, calculated (gas phase, 298.15 K, ±0.5 kcal/mol)

radical: anion | electron affinity (kcal/mol)
- CCc1cccc(C(=O)[CH]Br)c1: CCc1cccc(C(=O)[CH-]Br)c1 | 54.3
- O=C(O)C(=O)[C]1CO1: O=C(O)C(=O)[C-]1CO1 | 59.3
- COC(=O)[N]CNC(C)=O: COC(=O)[N-]CNC(C)=O | 74.0
- COC(=O)NC[N]C(C)=O: COC(=O)NC[N-]C(C)=O | 72.4
- [CH2]C(=O)NCNC(=O)OC: [CH2-]C(=O)NCNC(=O)OC | 43.9
- [NH]C(=O)c1cccc2cc([N+](=O)[O-])[nH]c12: [NH-]C(=O)c1cccc2cc([N+](=O)[O-])[nH]c12 | 86.4
- NC(=O)c1cccc2c1[N]C([N+](=O)[O-])=C2: NC(=O)c1cccc2cc([N+](=O)[O-])[n-]c12 | 86.7
- [NH]C(=O)c1cccc(NC[N+](=O)[O-])c1: [NH-]C(=O)c1cccc(NC[N+](=O)[O-])c1 | 74.4
- NC(=O)c1cccc([N]C[N+](=O)[O-])c1: NC(=O)c1cccc([N-]C[N+](=O)[O-])c1 | 64.8
- C=C[CH]S(=O)(=O)NCC#N: C=C[CH-]S(=O)(=O)NCC#N | 56.3
- C=CCS(=O)(=O)[N]CC#N: C=CCS(=O)(=O)[N-]CC#N | 84.9
- C=CCS(=O)(=O)N[CH]C#N: C=CCS(=O)(=O)N[CH-]C#N | 50.0